Computed vibrations (isolated molecules, harmonic)

Fc1ccc(/N=C/C2CCCCC2)cc1, C13H16FN

Harmonic vibrations (cm^-1): 30, 45, 58, 109, 142, 188, 201, 235, 311, 336, 375, 416, 421, 430, 443, 456, 499, 517, 540, 645, 663, 728, 792, 799, 804, 822, 851, 861, 874, 886, 909, 938, 949, 970, 975, 991, 1031, 1052, 1066, 1076, 1100, 1108, 1131, 1168, 1174, 1217, 1239, 1264, 1266, 1289, 1299, 1308, 1315, 1321, 1338, 1365, 1376, 1386, 1387, 1395, 1414, 1443, 1485, 1491, 1492, 1497, 1510, 1544, 1638, 1656, 1705, 2976, 3003, 3016, 3017, 3020, 3024, 3040, 3068, 3077, 3077, 3082, 3094, 3191, 3201, 3215, 3218
Zero-point energy: 165.9 kcal/mol
Entropy at 298.15 K (vibrations below 60 cm^-1 counted as 60): 477.2 J/(mol K)
Rotational constants (GHz): 2.254, 0.202, 0.198

Fc1ccc(OCc2cccc(S)c2)c(CNc2cnnnc2)n1, C16H14FN5OS

Harmonic vibrations (cm^-1): 19, 25, 29, 42, 54, 79, 100, 134, 155, 165, 178, 188, 220, 231, 268, 287, 303, 312, 346, 393, 395, 413, 427, 432, 462, 473, 487, 518, 522, 536, 563, 594, 639, 646, 665, 685, 692, 703, 741, 762, 779, 790, 795, 840, 847, 885, 894, 906, 912, 949, 951, 962, 965, 973, 992, 1003, 1013, 1040, 1057, 1067, 1080, 1111, 1123, 1128, 1144, 1188, 1198, 1225, 1237, 1253, 1264, 1287, 1306, 1320, 1334, 1338, 1345, 1364, 1400, 1408, 1423, 1458, 1466, 1490, 1500, 1510, 1512, 1513, 1597, 1619, 1626, 1639, 1642, 1644, 2681, 3033, 3072, 3099, 3124, 3158, 3172, 3185, 3190, 3196, 3203, 3216, 3231, 3604
Zero-point energy: 177.8 kcal/mol
Entropy at 298.15 K (vibrations below 60 cm^-1 counted as 60): 615.5 J/(mol K)
Rotational constants (GHz): 0.269, 0.197, 0.148

Fc1ccc(Oc2ccc3[nH]nnc3n2)c(OC(F)(F)F)c1, C12H6F4N4O2

Harmonic vibrations (cm^-1): 21, 28, 34, 47, 65, 91, 137, 142, 223, 238, 254, 267, 307, 363, 374, 404, 439, 447, 453, 475, 476, 508, 523, 547, 582, 599, 623, 634, 653, 666, 692, 710, 737, 765, 785, 798, 824, 830, 854, 873, 885, 907, 960, 972, 997, 1000, 1014, 1047, 1118, 1138, 1173, 1206, 1215, 1224, 1256, 1258, 1280, 1296, 1303, 1311, 1331, 1366, 1388, 1415, 1462, 1467, 1532, 1549, 1635, 1656, 1663, 1667, 3208, 3212, 3226, 3226, 3233, 3678
Zero-point energy: 112.9 kcal/mol
Entropy at 298.15 K (vibrations below 60 cm^-1 counted as 60): 553.7 J/(mol K)
Rotational constants (GHz): 0.423, 0.195, 0.163

Fc1ccc2c(c1)CCC2, C9H9F

Harmonic vibrations (cm^-1): 121, 167, 224, 305, 330, 431, 438, 466, 562, 577, 629, 702, 750, 775, 828, 872, 880, 899, 928, 956, 958, 1024, 1066, 1103, 1147, 1157, 1182, 1214, 1247, 1277, 1289, 1301, 1324, 1346, 1356, 1467, 1487, 1491, 1510, 1528, 1643, 1663, 3030, 3032, 3057, 3094, 3096, 3117, 3185, 3203, 3215
Zero-point energy: 98.1 kcal/mol
Entropy at 298.15 K (vibrations below 60 cm^-1 counted as 60): 361.4 J/(mol K)
Rotational constants (GHz): 3.225, 0.964, 0.757

Fc1ccc2cnnnc2c1, C7H4FN3

Harmonic vibrations (cm^-1): 118, 167, 282, 296, 390, 423, 464, 469, 541, 554, 657, 675, 725, 801, 803, 839, 877, 900, 958, 960, 986, 999, 1136, 1165, 1196, 1264, 1297, 1302, 1375, 1428, 1437, 1523, 1588, 1631, 1671, 3165, 3194, 3220, 3229
Zero-point energy: 63.9 kcal/mol
Entropy at 298.15 K (vibrations below 60 cm^-1 counted as 60): 360.8 J/(mol K)
Rotational constants (GHz): 2.978, 0.834, 0.652

Fc1cccc(/C=C/C2CCCC2)c1, C13H15F

Harmonic vibrations (cm^-1): 10, 20, 53, 63, 93, 153, 233, 248, 256, 308, 370, 427, 462, 503, 523, 548, 602, 623, 645, 696, 759, 784, 791, 828, 850, 888, 898, 908, 912, 965, 970, 980, 986, 992, 997, 1019, 1062, 1094, 1104, 1132, 1169, 1181, 1189, 1210, 1231, 1263, 1268, 1290, 1300, 1301, 1329, 1334, 1338, 1341, 1343, 1350, 1403, 1485, 1489, 1500, 1501, 1522, 1526, 1634, 1658, 1706, 3018, 3030, 3038, 3054, 3066, 3092, 3102, 3105, 3119, 3128, 3141, 3181, 3200, 3211, 3220
Zero-point energy: 154.9 kcal/mol
Entropy at 298.15 K (vibrations below 60 cm^-1 counted as 60): 476.4 J/(mol K)
Rotational constants (GHz): 1.849, 0.247, 0.231